Deprotonation enthalpies (calculated, isolated molecules, 298.15 K, machine-learned potential, ±0.6 kcal/mol)

CC(=O)OC1CCC(C(C)C)CC1

| ion formed | atom | deprotonation enthalpy (kcal/mol) |
| --- | --- | --- |
| [CH2-]C(=O)OC1CCC(C(C)C)CC1 | C | 371.7 |

COc1c[nH]c(S(=O)(=O)NC2CC3CCCCOC3N2)c1

| ion formed | atom | deprotonation enthalpy (kcal/mol) |
| --- | --- | --- |
| COc1c[nH]c(S(=O)(=O)[N-]C2CC3CCCCOC3N2)c1 | N | 337.6 |
| COc1c[n-]c(S(=O)(=O)NC2CC3CCCCOC3N2)c1 | N | 337.7 |

NC(=O)c1cncc2cncnc12

| ion formed | atom | deprotonation enthalpy (kcal/mol) |
| --- | --- | --- |
| [NH-]C(=O)c1cncc2cncnc12 | N | 358.8 |

Cc1ccc(CC(C)OC(=O)CP(C)C)cc1

| ion formed | atom | deprotonation enthalpy (kcal/mol) |
| --- | --- | --- |
| Cc1ccc(CC(C)OC(=O)[CH-]P(C)C)cc1 | C | 357.8 |

NC(=O)CNC(=O)CC(N)=O

| ion formed | atom | deprotonation enthalpy (kcal/mol) |
| --- | --- | --- |
| NC(=O)C[N-]C(=O)CC(N)=O | N | 336.9 |
| NC(=O)[CH-]C(=O)NCC(N)=O | C | 338.3 |
| [NH-]C(=O)CC(=O)NCC(N)=O | N | 340.6 |
| [NH-]C(=O)CNC(=O)CC(N)=O | N | 342.9 |
| NC(=O)[CH-]NC(=O)CC(N)=O | C | 354.9 |